Geometry and vibrations of C[C@@H]1CCC[C@@H](CCCc2cccc3c2nnc2ccnnc23)C1, C20H24N4 (computed, isolated molecules, Å, at the energy minimum)

Frequencies (harmonic, cm-1): 9, 20, 22, 51, 78, 101, 102, 150, 171, 192, 204, 227, 236, 247, 259, 276, 307, 322, 355, 363, 408, 441, 442, 447, 461, 472, 490, 501, 510, 527, 541, 589, 626, 630, 662, 698, 751, 765, 780, 788, 805, 827, 837, 852, 864, 870, 872, 875, 896, 906, 932, 941, 966, 972, 987, 997, 1008, 1010, 1019, 1040, 1054, 1065, 1066, 1087, 1090, 1098, 1118, 1124, 1133, 1154, 1172, 1175, 1190, 1206, 1223, 1224, 1245, 1268, 1279, 1286, 1296, 1304, 1321, 1325, 1332, 1341, 1350, 1363, 1370, 1375, 1378, 1384, 1389, 1395, 1407, 1412, 1413, 1418, 1466, 1485, 1487, 1487, 1490, 1496, 1498, 1503, 1505, 1506, 1508, 1531, 1601, 1619, 1631, 1647, 2995, 3000, 3006, 3012, 3019, 3022, 3024, 3027, 3032, 3052, 3057, 3061, 3064, 3067, 3076, 3083, 3096, 3104, 3124, 3173, 3196, 3204, 3218, 3222
Zero-point energy: 257.2 kcal/mol
Entropy at 298.15 K (vibrations below 60 cm^-1 counted as 60): 606.6 J/(mol K)
Rotational constants (GHz): 0.356, 0.150, 0.138

48
C[C@@H]1CCC[C@@H](CCCc2cccc3c2nnc2ccnnc23)C1
C 2.7532 -3.2230 -4.1820
C -0.4349 -0.3945 1.6988
C 2.4043 -0.4603 -0.1985
H 3.0760 1.4700 -2.9275
C 2.7034 -1.2009 -2.4686
C 2.5375 1.8485 0.4176
H -3.7863 -1.2370 1.7160
C 2.6691 -0.1119 -1.5363
C 1.9834 0.2135 2.2323
H -4.4160 0.6037 -0.0084
N 2.2327 -2.7451 -0.6189
H -1.8967 -0.9878 -0.6656
H -1.5297 1.5461 -0.0506
H -3.4203 0.7957 -1.4426
H -4.1063 3.0208 0.6431
H -3.5383 -1.5912 -0.6986
H 2.5933 0.8390 2.8861
C 2.8727 1.2274 -1.8956
C 0.5008 0.4716 2.5310
C -3.3873 0.5386 -0.3814
H -2.3840 -2.2515 1.4127
H -0.1476 -1.4425 1.8219
N 2.9682 -1.9629 -4.6214
C 2.8077 2.1938 -0.9158
H -2.4808 3.6999 0.7277
H -3.4640 1.2239 2.2721
H -1.8554 1.9036 2.3944
C -3.1029 2.9641 0.2166
H 0.2878 1.5297 2.3593
H 2.9666 3.2316 -1.1733
N 2.9441 -0.9613 -3.7777
H 0.3222 0.2820 3.5927
H -0.2878 -0.1666 0.6407
H 2.2209 -0.8267 2.4418
H -3.1695 3.2476 -0.8342
H -2.0029 -0.4804 3.1335
C -2.5398 1.5596 0.3746
C 2.5021 -3.5412 -2.8659
H 2.3327 -4.5541 -2.5304
C -1.9124 -0.2459 2.0676
H 2.4912 2.6285 1.1669
C 2.4753 -2.4826 -1.9627
C -2.7786 -1.2407 1.2892
C -2.8768 -0.8862 -0.1927
H 2.7949 -3.9775 -4.9534
C -2.4543 1.1705 1.8495
N 2.2025 -1.7756 0.2108
C 2.3300 0.5377 0.8051